Conformers (computed, isolated molecules, atoms numbered as in the SMILES, hydrogens last, ±0.1 kcal/mol)

C=CC/C=C/C=C/C=C/C(N)=O

| conformer | shape | relative energy (kcal/mol) |
| --- | --- | --- |
| 1 | C1-C2-C3-C4 117°; C2-C3-C4-C5 117°; C4-C5-C6-C7 -180°; C6-C7-C8-C9 -180°; C8-C9-C10-N11 -180° | 0.00 |
| 2 | C1-C2-C3-C4 116°; C2-C3-C4-C5 -9°; C4-C5-C6-C7 -180°; C6-C7-C8-C9 -180°; C8-C9-C10-N11 -179° | 0.16 |
| 3 | C1-C2-C3-C4 -120°; C2-C3-C4-C5 118°; C4-C5-C6-C7 180°; C6-C7-C8-C9 179°; C8-C9-C10-N11 179° | 0.48 |
| 4 | C1-C2-C3-C4 -117°; C2-C3-C4-C5 -118°; C4-C5-C6-C7 180°; C6-C7-C8-C9 178°; C8-C9-C10-N11 -20° | 1.43 |

C=CC/C=C/C=C/C=C/CC#N

| conformer | shape | relative energy (kcal/mol) |
| --- | --- | --- |
| 1 | C1-C2-C3-C4 -118°; C2-C3-C4-C5 -117°; C4-C5-C6-C7 180°; C6-C7-C8-C9 -180°; C8-C9-C10-C11 0° | 0.00 |
| 2 | C1-C2-C3-C4 117°; C2-C3-C4-C5 -11°; C4-C5-C6-C7 -180°; C6-C7-C8-C9 -180°; C8-C9-C10-C11 0° | 0.16 |
| 3 | C1-C2-C3-C4 -117°; C2-C3-C4-C5 -117°; C4-C5-C6-C7 -180°; C6-C7-C8-C9 -180°; C8-C9-C10-C11 -122° | 0.71 |
| 4 | C1-C2-C3-C4 11°; C2-C3-C4-C5 -117°; C4-C5-C6-C7 -179°; C6-C7-C8-C9 -180°; C8-C9-C10-C11 -123° | 0.86 |
| 5 | C1-C2-C3-C4 116°; C2-C3-C4-C5 -10°; C4-C5-C6-C7 180°; C6-C7-C8-C9 180°; C8-C9-C10-C11 122° | 0.90 |